# Deprotonation enthalpies of CC(=CS(C)=O)CCl, computed (gas phase, 298.15 K, ±1.9 kJ/mol)

ion formed,atom,deprotonation enthalpy (kJ/mol)
[CH2-]S(=O)C=C(C)CCl,C,1537.6